## Tautomeric equilibria, calculated (isolated molecules, 298.15 K, from a machine-learned potential, ±0.018 eV)

| tautomer A | tautomer B | ΔH (A to B) (eV) | ΔG (A to B) (eV) |
| --- | --- | --- | --- |
| C=CNc1ccncn1 | C=CN=c1cc[nH]cn1 | 0.680 | 0.685 |
| C=CNc1ccncn1 | CC=Nc1ccncn1 | -0.004 | -0.003 |
| C=CNc1ccncn1 | C=CN=c1ccnc[nH]1 | 0.517 | 0.523 |